Bonds broken and formed, calculated (isolated molecules, 298.15 K, bond dissociation enthalpies in kcal/mol, ±0.6 kcal/mol)

CC(=O)ON1CCC(CO)CC1=O + ClCl -> Cl + CC(=O)ON1CCC(Cl)(CO)CC1=O: ΔH -33.3 kcal/mol
  broken: H-C in CC(=O)ON1CCC(CO)CC1=O 99.3, Cl-Cl in ClCl 57.8
  formed: H-Cl in Cl 103.0, C-Cl in CC(=O)ON1CCC(Cl)(CO)CC1=O 87.4

CC(=O)ON1CCC(F)CC1=O + S -> CC(=O)ON1CCC(S)CC1=O + F: ΔH -5.8 kcal/mol
  broken: C-F in CC(=O)ON1CCC(F)CC1=O 113.8, S-H in S 90.9
  formed: C-S in CC(=O)ON1CCC(S)CC1=O 74.2, F-H in F 136.3